**Geometry of CC(C)(C)/C=C/C=C\Br, C8H13Br, calculated (isolated molecules, Å, at the energy minimum)**

Rotational constants (GHz): 2.694, 0.374, 0.353

22
CC(C)(C)/C=C/C=C\Br C8H13Br
H 1.97 -1.31 -0.98
C -0.09 -0.63 -0.93
H 0.80 -2.59 -0.64
H -1.69 -2.09 -0.74
Br 0.66 3.76 2.49
H 0.32 1.71 0.56
H -2.25 -0.46 -1.14
H 0.18 0.37 -2.82
H -0.29 -1.23 1.17
H 0.97 -1.96 -2.28
C -1.46 -1.20 -1.32
H 1.17 1.04 -1.52
C 0.98 -1.69 -1.23
C -0.09 -0.36 0.54
C 0.10 0.97 2.59
C 0.30 2.09 3.28
H -0.57 1.39 -1.58
H 0.27 2.14 4.36
C 0.19 0.62 -1.76
H -0.10 0.08 3.17
C 0.12 0.82 1.15
H -1.48 -1.47 -2.37